Bond strengths, calculated (gas phase, 298.15 K, some bonds left out, machine-learned potential, ±2 kJ/mol)

CSCCCCCCN

| bond | radicals formed | bond dissociation enthalpy (kJ/mol) |
| --- | --- | --- |
| N-H | CSCCCCCC[NH] + [H] | 417.8 |
| C-H | CSCCCC[CH]CN + [H] | 415.5 |
| C-H | CSCCC[CH]CCN + [H] | 409.5 |
| C-H | CSCC[CH]CCCN + [H] | 409.4 |
| C-H | CSC[CH]CCCCN + [H] | 409.3 |
| C-H | [CH2]SCCCCCCN + [H] | 390.3 |
| C-H | CSCCCCC[CH]N + [H] | 385.2 |
| C-C | [CH2]CCCSC + [CH2]CN | 372.6 |
| C-C | [CH2]CCSC + [CH2]CCN | 371.1 |
| C-C | [CH2]CSC + [CH2]CCCN | 368.5 |
| C-N | [CH2]CCCCCSC + [NH2] | 357.1 |
| C-C | [CH2]CCCCSC + [CH2]N | 342.3 |
| C-C | [CH2]SC + [CH2]CCCCN | 340.9 |
| C-S | C[S] + [CH2]CCCCCN | 305.7 |
| C-S | [CH3] + NCCCCCC[S] | 305.5 |

SC1CCCSC1

| bond | radicals formed | bond dissociation enthalpy (kJ/mol) |
| --- | --- | --- |
| C-H | SC1C[CH]CSC1 + [H] | 410.0 |
| C-H | S[C]1CCCSC1 + [H] | 395.2 |
| C-H | SC1CC[CH]SC1 + [H] | 391.5 |
| C-H | SC1[CH]SCCC1 + [H] | 388.2 |
| S-H | [S]C1CCCSC1 + [H] | 367.6 |
| C-S | [SH] + [CH]1CCCSC1 | 310.4 |

CNC(=O)CCF

| bond | radicals formed | bond dissociation enthalpy (kJ/mol) |
| --- | --- | --- |
| C-F | [CH2]CC(=O)NC + [F] | 472.5 |
| N-H | C[N]C(=O)CCF + [H] | 452.0 |
| C-H | CNC(=O)C[CH]F + [H] | 416.4 |
| C-N | C[NH] + O=[C]CCF | 409.1 |
| C-H | CNC(=O)[CH]CF + [H] | 402.1 |
| C-N | [CH3] + [NH]C(=O)CCF | 399.0 |
| C-H | [CH2]NC(=O)CCF + [H] | 391.0 |
| C-C | [CH2]C(=O)NC + [CH2]F | 371.0 |
| C-C | CN[C]=O + [CH2]CF | 370.3 |

OCC1COC(CO)C1

| bond | radicals formed | bond dissociation enthalpy (kJ/mol) |
| --- | --- | --- |
| O-H | [O]CC1CC(CO)CO1 + [H] | 451.2 |
| O-H | [O]CC1COC(CO)C1 + [H] | 444.0 |
| C-H | OC[C]1COC(CO)C1 + [H] | 411.3 |
| C-H | OCC1[CH]C(CO)OC1 + [H] | 407.5 |
| C-O | [CH2]C1CC(CO)CO1 + [OH] | 405.8 |
| C-O | [OH] + [CH2]C1COC(CO)C1 | 396.8 |
| C-H | O[CH]C1CC(CO)CO1 + [H] | 396.5 |
| C-H | O[CH]C1COC(CO)C1 + [H] | 395.6 |
| C-H | OCC1[CH]OC(CO)C1 + [H] | 395.0 |
| C-H | OC[C]1CC(CO)CO1 + [H] | 389.5 |
| C-C | [CH2]O + OCC1C[CH]CO1 | 358.5 |
| C-C | OCC1C[CH]OC1 + [CH2]O | 356.0 |

CC(Cl)C[N+](=O)[O-]

| bond | radicals formed | bond dissociation enthalpy (kJ/mol) |
| --- | --- | --- |
| C-H | [CH2]C(Cl)C[N+](=O)[O-] + [H] | 427.6 |
| C-H | CC(Cl)[CH][N+](=O)[O-] + [H] | 410.9 |
| C-H | C[C](Cl)C[N+](=O)[O-] + [H] | 399.9 |
| C-C | [CH3] + O=[N+]([O-])C[CH]Cl | 373.1 |
| C-C | C[CH]Cl + [CH2][N+](=O)[O-] | 363.9 |
| C-Cl | C[CH]C[N+](=O)[O-] + [Cl] | 346.7 |
| C-N | [CH2]C(C)Cl + O=[N+][O-] | 248.8 |

CC(=O)C(=N)CC1CO1

| bond | radicals formed | bond dissociation enthalpy (kJ/mol) |
| --- | --- | --- |
| C-H | CC(=O)C(=N)CC1[CH]O1 + [H] | 435.6 |
| C-H | CC(=O)C(=N)C[C]1CO1 + [H] | 430.0 |
| C-H | [CH2]C(=O)C(=N)CC1CO1 + [H] | 399.7 |
| N-H | CC(=O)C(=[N])CC1CO1 + [H] | 381.5 |
| C-H | CC(=O)C(=N)[CH]C1CO1 + [H] | 371.9 |
| C-C | [CH3] + N=C([C]=O)CC1CO1 | 370.2 |
| C-C | CC(=O)[C]=N + [CH2]C1CO1 | 364.6 |
| C-C | [CH2]C(=N)C(C)=O + [CH]1CO1 | 363.2 |
| C-C | C[C]=O + N=[C]CC1CO1 | 341.9 |

NC(=O)c1cc(O)no1

| bond | radicals formed | bond dissociation enthalpy (kJ/mol) |
| --- | --- | --- |
| C-H | NC(=O)c1[c]c(O)no1 + [H] | 517.8 |
| C-O | NC(=O)c1c[c]no1 + [OH] | 492.3 |
| N-H | [NH]C(=O)c1cc(O)no1 + [H] | 482.6 |
| C-C | N[C]=O + Oc1c[c]on1 | 447.3 |
| C-N | [NH2] + O=[C]c1cc(O)no1 | 431.9 |
| O-H | NC(=O)c1cc([O])no1 + [H] | 396.4 |

CSC1C=C1C1CO1

| bond | radicals formed | bond dissociation enthalpy (kJ/mol) |
| --- | --- | --- |
| C-H | CSC1[C]=C1C1CO1 + [H] | 446.3 |
| C-C | CSC1[C]=C1 + [CH]1CO1 | 439.8 |
| C-H | CSC1C=C1C1[CH]O1 + [H] | 433.5 |
| C-H | CS[C]1C=C1C1CO1 + [H] | 398.1 |
| C-H | CSC1C=C1[C]1CO1 + [H] | 390.5 |
| C-H | [CH2]SC1C=C1C1CO1 + [H] | 388.9 |
| C-S | C[S] + [CH]1C=C1C1CO1 | 313.5 |
| C-S | [CH3] + [S]C1C=C1C1CO1 | 294.7 |